Calculated geometry and vibrations of CO[C@@H]1C=C(C(=O)O)C1, C6H8O3 (gas phase, Å, at the energy minimum)

Vibrational wavenumbers, cm⁻¹: 67, 75, 105, 166, 201, 269, 303, 387, 456, 494, 560, 586, 690, 746, 807, 887, 947, 981, 1007, 1052, 1110, 1123, 1168, 1186, 1207, 1214, 1236, 1256, 1308, 1380, 1410, 1477, 1484, 1501, 1515, 1652, 1800, 2998, 3003, 3060, 3072, 3132, 3148, 3229, 3776
Zero-point energy: 354.3 kJ/mol
Entropy at 298.15 K (vibrations below 60 cm^-1 counted as 60): 393.6 J/(mol K)
Rotational constants (GHz): 5.021, 0.802, 0.719

17
CO[C@@H]1C=C(C(=O)O)C1
C 1.6086 1.9349 -1.4862
O 0.5271 1.7998 -0.5881
C -0.1121 0.5659 -0.7416
C -1.2230 0.3219 0.2474
C -0.6488 -0.7942 0.7236
C -1.0618 -1.8087 1.6992
O -0.4071 -2.7775 1.9914
O -2.2665 -1.5411 2.2434
C 0.5975 -0.6913 -0.1223
H 1.2624 1.9023 -2.5233
H 2.3480 1.1433 -1.3371
H 2.0712 2.8973 -1.2910
H -0.4080 0.4110 -1.7861
H -2.1434 0.8429 0.4609
H -2.4409 -2.2547 2.8694
H 0.8013 -1.5243 -0.7928
H 1.4953 -0.4276 0.4333